## Vibrations, computed (isolated molecules, harmonic)

### c1ccc(CCCc2ccc3c(c2)NCCC3)cc1, C18H21N

Harmonic vibrations (cm^-1): 16, 24, 41, 63, 87, 103, 136, 196, 223, 266, 289, 307, 343, 363, 391, 408, 414, 452, 460, 484, 490, 519, 551, 576, 628, 634, 677, 711, 718, 735, 753, 758, 776, 815, 829, 862, 874, 884, 893, 897, 927, 943, 961, 974, 989, 999, 1004, 1019, 1024, 1035, 1051, 1082, 1103, 1108, 1124, 1153, 1166, 1173, 1187, 1197, 1199, 1205, 1213, 1232, 1240, 1276, 1293, 1301, 1312, 1326, 1342, 1354, 1365, 1369, 1380, 1382, 1388, 1393, 1444, 1483, 1485, 1487, 1492, 1494, 1496, 1515, 1527, 1533, 1554, 1629, 1631, 1653, 1667, 2968, 3021, 3030, 3034, 3039, 3047, 3070, 3073, 3082, 3088, 3090, 3102, 3152, 3160, 3165, 3171, 3182, 3183, 3192, 3204, 3597
Zero-point energy: 916.2 kJ/mol
Entropy at 298.15 K (vibrations below 60 cm^-1 counted as 60): 536.9 J/(mol K)
Rotational constants (GHz): 0.694, 0.216, 0.177

### N#CCO[SiH2]CO, C3H7NO2Si

Harmonic vibrations (cm^-1): 50, 68, 114, 184, 202, 219, 241, 324, 344, 556, 601, 678, 738, 780, 804, 911, 935, 966, 1031, 1038, 1158, 1193, 1248, 1310, 1382, 1408, 1481, 1499, 2254, 2288, 2294, 3010, 3053, 3061, 3113, 3847
Zero-point energy: 265.5 kJ/mol
Entropy at 298.15 K (vibrations below 60 cm^-1 counted as 60): 392.0 J/(mol K)
Rotational constants (GHz): 2.888, 1.853, 1.308

### CC[C@@H](C)[Si](C)(C)C, C7H18Si

Harmonic vibrations (cm^-1): 26, 72, 120, 142, 153, 160, 165, 191, 199, 210, 219, 253, 281, 316, 361, 412, 607, 674, 680, 697, 701, 757, 763, 783, 855, 858, 862, 885, 961, 990, 1021, 1063, 1126, 1184, 1242, 1285, 1286, 1294, 1298, 1349, 1375, 1408, 1413, 1459, 1461, 1462, 1470, 1472, 1478, 1490, 1502, 1505, 1513, 1523, 2981, 3016, 3024, 3026, 3026, 3027, 3034, 3057, 3093, 3100, 3106, 3106, 3107, 3108, 3110, 3112, 3113, 3119
Zero-point energy: 611.9 kJ/mol
Entropy at 298.15 K (vibrations below 60 cm^-1 counted as 60): 464.1 J/(mol K)
Rotational constants (GHz): 2.181, 1.049, 0.937

### C=C[C@@H](Cc1ccccc1)OC(=O)CC(C)(C)C, C16H22O2

Harmonic vibrations (cm^-1): 22, 38, 52, 54, 59, 76, 78, 103, 160, 195, 210, 232, 256, 271, 282, 291, 317, 339, 364, 384, 394, 405, 409, 426, 453, 481, 534, 597, 622, 628, 688, 708, 736, 755, 803, 833, 846, 858, 918, 929, 935, 949, 954, 954, 956, 966, 982, 987, 1005, 1017, 1019, 1041, 1051, 1059, 1070, 1080, 1116, 1153, 1167, 1175, 1202, 1230, 1240, 1244, 1271, 1287, 1306, 1317, 1332, 1335, 1347, 1358, 1368, 1399, 1402, 1408, 1432, 1469, 1476, 1477, 1484, 1488, 1491, 1491, 1510, 1513, 1521, 1535, 1633, 1655, 1697, 1783, 3022, 3026, 3030, 3038, 3056, 3083, 3095, 3100, 3101, 3106, 3112, 3116, 3117, 3136, 3145, 3159, 3170, 3178, 3187, 3196, 3207, 3239
Zero-point energy: 907.8 kJ/mol
Entropy at 298.15 K (vibrations below 60 cm^-1 counted as 60): 587.0 J/(mol K)
Rotational constants (GHz): 0.442, 0.406, 0.262